**Geometry (computed, isolated molecules, Å, at the energy minimum)**

O[C@H](Br)C[C@](O)(n1cncn1)[C@]1(NCc2ccccc2)CCNC1, C16H22BrN5O2:

46
C16H22BrN5O2
H -0.15 2.12 1.83
N 0.52 -0.78 -2.21
C 1.05 -2.74 2.59
C -1.68 -3.23 2.60
O -0.15 2.72 -1.91
H 1.25 4.37 0.92
H 0.36 0.37 2.56
C 0.68 -0.37 1.82
C 0.57 -3.99 2.97
C 0.17 -1.72 2.23
C 0.29 0.76 -3.76
H -1.74 -0.92 -0.85
H 2.58 0.99 0.42
C -0.32 1.43 -1.40
C 1.44 3.30 0.89
H -1.89 -1.20 1.93
H 3.08 3.23 -0.38
C -1.83 1.23 -1.20
H 0.07 1.72 -4.19
N 2.11 2.92 -0.35
C 0.49 1.25 -0.08
H -1.18 -5.21 3.27
H 2.31 1.04 -1.33
H -2.66 -1.40 -2.81
H -0.66 3.04 0.43
H -2.33 1.85 -1.95
H 2.11 -2.55 2.58
N 0.20 0.51 -2.45
H 1.78 -0.38 1.85
H -2.75 -3.41 2.60
C -1.20 -1.98 2.23
H 0.73 3.04 -1.63
H 1.14 -2.25 -3.57
H -2.09 1.60 -0.22
O -2.51 -0.45 -2.70
C 2.00 1.46 -0.37
C -0.80 -4.24 2.98
Br -4.08 -0.33 -0.39
H 2.04 3.03 1.77
N 0.12 -0.02 0.52
H 1.26 -4.77 3.25
C -2.34 -0.18 -1.36
C 0.16 2.46 0.85
N 0.69 -0.33 -4.41
C 0.81 -1.23 -3.42
H 0.37 -0.75 -0.14

Rotational constants (GHz): 0.211, 0.169, 0.131

O[C@H](Br)C[C@@](O)(n1cncn1)[C@]1(NCc2ccccc2)CCNC1, C16H22BrN5O2:

46
C16H22BrN5O2
H 5.41 0.41 -0.41
H 1.32 0.21 -2.25
H 1.67 1.12 0.00
C -0.89 -0.98 0.61
H -4.42 2.63 2.09
N 2.75 -1.20 -0.64
H -1.59 -0.28 0.16
O -1.00 -2.10 -2.44
C 0.94 -0.80 -2.16
C 0.11 -1.61 2.59
C -3.67 2.55 1.31
H -2.08 2.11 2.68
C -0.53 -0.79 -2.47
H 1.59 -0.04 2.28
C 0.60 -0.54 0.42
C 0.05 1.83 1.01
C 4.64 -0.34 -0.48
H 0.17 -1.42 3.66
H 1.45 -1.44 -2.87
C -1.38 2.14 0.65
H -1.96 -2.11 -2.55
H -1.10 -0.13 -1.83
C -2.35 2.26 1.64
H -3.33 2.80 -2.05
H 0.31 -2.91 -1.19
N 4.88 -1.67 -0.50
H -5.06 2.97 -0.28
N -1.15 -1.09 2.05
C 1.28 -1.31 -0.75
H 3.40 -3.22 -0.64
C 1.24 -0.94 1.78
C -1.75 2.35 -0.68
H -0.99 2.27 -1.45
C -3.06 2.64 -1.01
N 0.69 0.89 0.10
Br -0.80 -0.01 -4.27
H 2.09 -1.60 1.66
C -4.03 2.74 -0.02
N 3.36 0.00 -0.57
H -1.04 -1.96 0.17
C 3.66 -2.18 -0.60
H 0.10 1.52 2.06
H -1.33 -0.17 2.42
H 0.63 2.76 0.95
O 1.06 -2.69 -0.63
H 0.13 -2.69 2.43

Rotational constants (GHz): 0.226, 0.176, 0.122

CCC/C(=N/CC1CCC1)OC, C10H19NO:

31
C10H19NO
C -0.44 1.72 3.23
H -2.03 0.63 -4.56
C 1.68 0.46 1.94
H 3.68 -0.20 1.59
H 2.66 -0.19 0.15
C 2.39 -1.91 1.42
H 2.05 1.49 1.97
C -1.25 0.07 -0.38
H 3.14 -2.53 0.91
H -3.12 0.54 -2.31
H -0.21 0.97 3.99
H 1.59 0.14 2.98
C -2.57 -0.37 -2.59
C -0.54 0.25 -2.89
H 1.42 -2.17 1.02
O -0.69 1.13 1.97
H -0.52 1.32 -2.69
H -1.57 1.12 -0.41
N 0.10 -0.04 0.18
C 0.32 0.49 1.30
H 2.42 -2.17 2.48
H -1.36 2.23 3.50
C 2.68 -0.43 1.22
H 0.37 2.45 3.18
H -1.49 -1.05 -4.37
C -1.70 -0.12 -3.84
C -1.28 -0.51 -1.77
H -1.96 -0.45 0.27
H -3.27 -1.21 -2.61
H 0.47 -0.08 -3.15
H -0.95 -1.55 -1.74

Rotational constants (GHz): 1.337, 0.460, 0.373

COC(=O)c1nncnc1NCc1noc(N)n1, C8H9N7O3:

27
C8H9N7O3
C -0.56 -1.97 0.36
H -0.28 -2.31 1.36
C 0.60 -2.21 -0.56
O 2.15 -1.94 -1.98
N 1.17 -3.45 -0.68
C -1.55 2.27 0.10
N 0.15 2.59 1.76
H -1.59 -0.21 -0.29
H -3.62 3.73 -0.51
C 2.10 -3.20 -1.56
H -2.39 3.89 -1.77
C -0.52 1.72 1.03
N 2.97 -4.08 -2.11
N 1.09 2.15 2.60
O -2.22 1.56 -0.63
C -2.64 4.13 -0.74
C -0.27 0.32 1.11
N 1.11 -1.27 -1.29
N -0.96 -0.59 0.41
C 1.30 0.84 2.64
H 3.80 -3.69 -2.52
N 0.68 -0.11 1.94
O -1.66 3.59 0.15
H -1.41 -2.57 0.03
H 2.08 0.52 3.32
H 3.09 -4.93 -1.60
H -2.61 5.20 -0.57

Rotational constants (GHz): 0.800, 0.225, 0.198

C=CC[C@H](Br)CC(=C)C, C8H13Br:

22
C8H13Br
C -1.97 1.33 -0.93
C 1.54 -1.59 0.47
H 0.47 0.51 -2.06
H 0.61 2.26 -0.33
H 2.61 -1.39 0.52
H -0.22 -1.41 -0.70
H 0.98 1.05 0.90
C 0.93 -2.17 1.50
C 0.84 -1.18 -0.79
H -0.13 -2.37 1.48
C 0.42 1.23 -0.02
H 1.24 -1.74 -1.63
C 0.96 0.31 -1.11
H -1.80 2.33 -1.31
H -1.81 0.64 -1.75
C -1.51 0.64 1.41
H 1.48 -2.46 2.39
H -0.83 0.42 2.23
H -2.57 0.52 1.59
H -3.01 1.25 -0.62
Br 2.83 0.77 -1.47
C -1.05 1.04 0.22

Rotational constants (GHz): 1.426, 0.714, 0.534